## Enthalpies of homolysis, computed (isolated molecules, 298.15 K, some bonds left out, machine-learned potential, ±2 kJ/mol)

### N#CCC(O)C(=O)CO

bond	radicals formed	enthalpy of homolysis (kJ/mol)
C-C	[CH2]C#N + O=C([CH]O)CO	265
C-H	N#CCC(O)C(=O)[CH]O + hydrogen atom ([H])	330
C-H	N#CC[C](O)C(=O)CO + hydrogen atom ([H])	340
C-C	N#CC[CH]O + O=[C]CO	344
C-C	N#CCC(O)[C]=O + [CH2]O	353
C-O	[CH2]C(=O)C(O)CC#N + hydroxyl radical ([OH])	365
C-O	N#CC[CH]C(=O)CO + hydroxyl radical ([OH])	369
C-H	N#C[CH]C(O)C(=O)CO + hydrogen atom ([H])	392
O-H	N#CCC(O)C(=O)C[O] + hydrogen atom ([H])	447
O-H	N#CCC([O])C(=O)CO + hydrogen atom ([H])	451
C-C	[C]#N + [CH2]C(O)C(=O)CO	499

### N#Cc1ccc(C(O)C(=O)CO)cc1

bond	radicals formed	enthalpy of homolysis (kJ/mol)
C-C	N#Cc1ccc([CH]O)cc1 + O=[C]CO	289
C-H	N#Cc1ccc([C](O)C(=O)CO)cc1 + hydrogen atom ([H])	311
C-O	N#Cc1ccc([CH]C(=O)CO)cc1 + hydroxyl radical ([OH])	329
C-H	N#Cc1ccc(C(O)C(=O)[CH]O)cc1 + hydrogen atom ([H])	335
C-C	N#Cc1cc[c]cc1 + O=C([CH]O)CO	352
C-C	N#Cc1ccc(C(O)[C]=O)cc1 + [CH2]O	354
C-O	[CH2]C(=O)C(O)c1ccc(C#N)cc1 + hydroxyl radical ([OH])	369
O-H	N#Cc1ccc(C(O)C(=O)C[O])cc1 + hydrogen atom ([H])	449
O-H	N#Cc1ccc(C([O])C(=O)CO)cc1 + hydrogen atom ([H])	450
C-H	N#Cc1[c]cc(C(O)C(=O)CO)cc1 + hydrogen atom ([H])	480
C-H	N#Cc1c[c]c(C(O)C(=O)CO)cc1 + hydrogen atom ([H])	480
C-C	[C]#N + O=C(CO)C(O)c1cc[c]cc1	557

### NC(=O)C(O)C(=O)CO

bond	radicals formed	enthalpy of homolysis (kJ/mol)
C-C	N[C]=O + O=C([CH]O)CO	308
C-C	NC(=O)[CH]O + O=[C]CO	318
C-H	NC(=O)[C](O)C(=O)CO + hydrogen atom ([H])	327
C-H	NC(=O)C(O)C(=O)[CH]O + hydrogen atom ([H])	338
C-C	NC(=O)C(O)[C]=O + [CH2]O	367
C-O	[CH2]C(=O)C(O)C(N)=O + hydroxyl radical ([OH])	377
C-O	NC(=O)[CH]C(=O)CO + hydroxyl radical ([OH])	380
C-N	amino radical ([NH2]) + O=[C]C(O)C(=O)CO	447
O-H	NC(=O)C([O])C(=O)CO + hydrogen atom ([H])	464
O-H	NC(=O)C(O)C(=O)C[O] + hydrogen atom ([H])	467
N-H	[NH]C(=O)C(O)C(=O)CO + hydrogen atom ([H])	493

### NC(O)C(=O)CO

bond	radicals formed	enthalpy of homolysis (kJ/mol)
C-N	amino radical ([NH2]) + O=C([CH]O)CO	307
C-H	N[C](O)C(=O)CO + hydrogen atom ([H])	310
C-O	N[CH]C(=O)CO + hydroxyl radical ([OH])	323
C-H	NC(O)C(=O)[CH]O + hydrogen atom ([H])	330
C-C	N[CH]O + O=[C]CO	347
C-C	NC(O)[C]=O + [CH2]O	358
C-O	[CH2]C(=O)C(N)O + hydroxyl radical ([OH])	369
N-H	[NH]C(O)C(=O)CO + hydrogen atom ([H])	426
O-H	NC(O)C(=O)C[O] + hydrogen atom ([H])	458

### NCC(O)C(=O)CO

bond	radicals formed	enthalpy of homolysis (kJ/mol)
C-C	[CH2]N + O=C([CH]O)CO	279
C-H	NCC(O)C(=O)[CH]O + hydrogen atom ([H])	331
C-H	NC[C](O)C(=O)CO + hydrogen atom ([H])	336
C-C	NC[CH]O + O=[C]CO	342
C-C	NCC(O)[C]=O + [CH2]O	351
C-N	amino radical ([NH2]) + [CH2]C(O)C(=O)CO	369
C-O	[CH2]C(=O)C(O)CN + hydroxyl radical ([OH])	373
C-O	NC[CH]C(=O)CO + hydroxyl radical ([OH])	376
C-H	N[CH]C(O)C(=O)CO + hydrogen atom ([H])	384
N-H	[NH]CC(O)C(=O)CO + hydrogen atom ([H])	420
O-H	NCC([O])C(=O)CO + hydrogen atom ([H])	449
O-H	NCC(O)C(=O)C[O] + hydrogen atom ([H])	460

### O=C(CO)C(O)C1CC1

bond	radicals formed	enthalpy of homolysis (kJ/mol)
C-H	O=C(CO)[C](O)C1CC1 + hydrogen atom ([H])	317
C-H	O=C([CH]O)C(O)C1CC1 + hydrogen atom ([H])	338
C-C	O=C([CH]O)CO + [CH]1CC1	340
C-C	O=[C]CO + O[CH]C1CC1	345
C-O	O=C([CH]C1CC1)CO + hydroxyl radical ([OH])	352
C-C	O=[C]C(O)C1CC1 + [CH2]O	353
C-O	[CH2]C(=O)C(O)C1CC1 + hydroxyl radical ([OH])	372
O-H	[O]C(C(=O)CO)C1CC1 + hydrogen atom ([H])	446
C-H	O=C(CO)C(O)[C]1CC1 + hydrogen atom ([H])	450
O-H	[O]CC(=O)C(O)C1CC1 + hydrogen atom ([H])	452
C-H	O=C(CO)C(O)C1[CH]C1 + hydrogen atom ([H])	455

### O=C(CO)C(O)C1CO1

bond	radicals formed	enthalpy of homolysis (kJ/mol)
C-C	O=C([CH]O)CO + [CH]1CO1	327
C-C	O=[C]CO + O[CH]C1CO1	332
C-H	O=C([CH]O)C(O)C1CO1 + hydrogen atom ([H])	334
C-H	O=C(CO)[C](O)C1CO1 + hydrogen atom ([H])	337
C-C	O=[C]C(O)C1CO1 + [CH2]O	352
C-O	O=C([CH]C1CO1)CO + hydroxyl radical ([OH])	363
C-O	[CH2]C(=O)C(O)C1CO1 + hydroxyl radical ([OH])	368
C-H	O=C(CO)C(O)[C]1CO1 + hydrogen atom ([H])	438
C-H	O=C(CO)C(O)C1[CH]O1 + hydrogen atom ([H])	441
O-H	[O]CC(=O)C(O)C1CO1 + hydrogen atom ([H])	456
O-H	[O]C(C(=O)CO)C1CO1 + hydrogen atom ([H])	456

### O=C(CO)C(O)CCO

bond	radicals formed	enthalpy of homolysis (kJ/mol)
C-C	O=C([CH]O)CO + [CH2]CO	310
C-H	O=C(CO)[C](O)CCO + hydrogen atom ([H])	332
C-H	O=C([CH]O)C(O)CCO + hydrogen atom ([H])	341
C-C	O=[C]CO + O[CH]CCO	344
C-C	O=[C]C(O)CCO + [CH2]O	354
C-O	O=C([CH]CCO)CO + hydroxyl radical ([OH])	373
C-C	[CH2]C(O)C(=O)CO + [CH2]O	373
C-O	[CH2]C(=O)C(O)CCO + hydroxyl radical ([OH])	375
C-O	[CH2]CC(O)C(=O)CO + hydroxyl radical ([OH])	400
C-H	O=C(CO)C(O)C[CH]O + hydrogen atom ([H])	400
C-H	O=C(CO)C(O)[CH]CO + hydrogen atom ([H])	425
O-H	[O]CCC(O)C(=O)CO + hydrogen atom ([H])	442
O-H	[O]CC(=O)C(O)CCO + hydrogen atom ([H])	446
O-H	[O]C(CCO)C(=O)CO + hydrogen atom ([H])	458